# Vibrations of O=C(N[C@@H]1C[C@@H](C(F)F)CCO1)Oc1cc[nH]n1, C10H13F2N3O3 (calculated, gas phase, harmonic)

Harmonic vibrations (cm^-1): 15, 23, 44, 57, 60, 82, 112, 133, 194, 233, 269, 286, 334, 343, 381, 397, 421, 444, 481, 505, 513, 535, 557, 586, 660, 667, 698, 752, 769, 779, 787, 842, 870, 879, 934, 940, 945, 985, 991, 1038, 1056, 1079, 1082, 1103, 1109, 1110, 1140, 1160, 1168, 1215, 1218, 1237, 1256, 1278, 1290, 1312, 1327, 1342, 1350, 1384, 1388, 1397, 1412, 1418, 1425, 1462, 1481, 1493, 1496, 1507, 1515, 1550, 1587, 1820, 2995, 3037, 3050, 3055, 3066, 3098, 3109, 3115, 3120, 3272, 3321, 3628, 3700
Zero-point energy: 153.4 kcal/mol
Entropy at 298.15 K (vibrations below 60 cm^-1 counted as 60): 542.2 J/(mol K)
Rotational constants (GHz): 1.245, 0.148, 0.143